Effects of one substituent (calculated, isolated molecules, 298.15 K, ±0.6 kcal/mol)

**Bond dissociation enthalpy**

substituent: molecule | product | bond dissociation enthalpy (kcal/mol)
sulfooxy: CC(=O)OCc1cccc(OS(=O)(=O)O)c1 | CC(=O)OCc1[c]ccc(OS(=O)(=O)O)c1 + [H] | 111.1
cyano: CC(=O)OCc1cccc(C#N)c1 | CC(=O)OCc1[c]ccc(C#N)c1 + [H] | 113.5
nitrosooxy: CC(=O)OCc1cccc(ON=O)c1 | CC(=O)OCc1[c]ccc(ON=O)c1 + [H] | 113.7
phenoxy: CC(=O)OCc1cccc(Oc2ccccc2)c1 | CC(=O)OCc1[c]ccc(Oc2ccccc2)c1 + [H] | 113.7
phosphono: CC(=O)OCc1cccc(P(=O)(O)O)c1 | CC(=O)OCc1[c]ccc(P(=O)(O)O)c1 + [H] | 114.0

aminomethyl: NCC(NC(=O)c1ccccc1)C(N)=O | NCC(NC(=O)c1cc[c]cc1)C(N)=O + [H] | 112.9
acetyl: CC(=O)C(NC(=O)c1ccccc1)C(N)=O | CC(=O)C(NC(=O)c1cc[c]cc1)C(N)=O + [H] | 112.9
isopropyl: CC(C)C(NC(=O)c1ccccc1)C(N)=O | CC(C)C(NC(=O)c1cc[c]cc1)C(N)=O + [H] | 112.9
chloro: NC(=O)C(Cl)NC(=O)c1ccccc1 | NC(=O)C(Cl)NC(=O)c1cc[c]cc1 + [H] | 112.9
H: NC(=O)CNC(=O)c1ccccc1 | NC(=O)CNC(=O)c1cc[c]cc1 + [H] | 113.0

**Proton affinity**

substituent: molecule | product | proton affinity (kcal/mol)
fluoro: FN1CCC(Br)CC1 | F[NH+]1CCC(Br)CC1 | 208.0
hydroxymethyl: OCN1CCC(Br)CC1 | OC[NH+]1CCC(Br)CC1 | 224.9
dimethylamino: CN(C)N1CCC(Br)CC1 | CN(C)[NH+]1CCC(Br)CC1 | 227.3
phenyl: BrC1CCN(c2ccccc2)CC1 | BrC1CC[NH+](c2ccccc2)CC1 | 227.3
tert-butyl: CC(C)(C)N1CCC(Br)CC1 | CC(C)(C)[NH+]1CCC(Br)CC1 | 234.3